**Computed reaction thermochemistry (gas phase, 298.15 K, machine-learned potential, ±2 kJ/mol)**

reaction: ΔH (kJ/mol), ΔG (kJ/mol)
- N#CC1COCC1C(Br)CBr = C=CC1COCC1C#N + bromine (BrBr): 120, 69
- CCC1COCC1C#N = C=CC1COCC1C#N + hydrogen ([H][H]): 128, 92
- propene (C=CC) + COC1CCO1 = C=CCOC1CCO1 + methane (C): -17, -8
- ethylene (C=C) + CCOC1CCO1 = C=CCOC1CCO1 + methane (C): -15, -11